Relaxed molecules: calculated positions (Å); atoms in the order of the SMILES, hydrogens last

O=C(CC(F)F)[C@H](O)[N+](=O)[O-]

16
O=C(CC(F)F)[C@H](O)[N+](=O)[O-]
O 0.395 1.596 -0.967
C 0.074 0.616 -0.340
C 0.468 0.398 1.098
C 1.902 -0.081 1.143
F 2.259 -0.324 2.422
F 2.004 -1.255 0.459
C -0.739 -0.466 -1.070
O -0.773 -0.257 -2.405
N -2.150 -0.382 -0.452
O -2.962 0.320 -1.015
O -2.315 -1.002 0.587
H -0.163 -0.347 1.578
H 0.403 1.346 1.627
H 2.611 0.622 0.709
H -0.400 -1.468 -0.822
H -0.614 0.686 -2.555

Double bonds: O1=C2, N9=O10

O/C=C\c1cccc(C2CC2)c1

24
O/C=C\c1cccc(C2CC2)c1
O -0.854 -3.903 1.644
C -0.430 -3.960 0.357
C -0.237 -2.925 -0.471
C -0.465 -1.513 -0.132
C -1.574 -1.095 0.610
C -1.740 0.250 0.924
C -0.818 1.194 0.497
C 0.288 0.806 -0.266
C 1.292 1.784 -0.750
C 1.667 2.977 0.092
C 0.873 3.173 -1.161
C 0.445 -0.543 -0.567
H -0.925 -2.979 1.904
H -0.231 -4.976 0.051
H 0.171 -3.153 -1.445
H -2.334 -1.811 0.900
H -2.604 0.564 1.493
H -0.968 2.236 0.749
H 2.093 1.344 -1.326
H 2.702 3.282 0.093
H 1.156 3.084 1.038
H 1.366 3.611 -2.016
H -0.176 3.413 -1.066
H 1.302 -0.858 -1.152

Double bond: C2=C3
Aromatic bonds: C4:C5, C4:C12, C5:C6, C6:C7, C7:C8, C8:C12